## Conformers, calculated (gas phase, atoms numbered as in the SMILES, hydrogens last, ±0.1 kcal/mol)

### O=C=C(CB(O)O)C(=O)O

conformer: shape | energy above the lowest (kcal/mol)
1: C2-C3-C4-B5 116°; C3-C4-B5-O6 -126°; C4-B5-O6-H13 -179°; C4-B5-O7-H14 -1°; C2-C3-C8-O9 -177°; hydrogen bond O7-H···O9 1.89 Å | 0.00
2: C2-C3-C4-B5 119°; C3-C4-B5-O6 161°; C4-B5-O6-H13 178°; C4-B5-O7-H14 6°; C2-C3-C8-O9 180° | 3.21
3: C2-C3-C4-B5 116°; C3-C4-B5-O6 -127°; C4-B5-O6-H13 1°; C4-B5-O7-H14 -1°; C2-C3-C8-O9 -178°; hydrogen bond O7-H···O9 1.89 Å | 3.44

### CCc1cccc(NC(=O)CCN)c1

1: C1-C2-C3-C4 -97°; C6-C7-N8-C9 179°; C7-N8-C9-O10 0°; N8-C9-C11-C12 39°; C9-C11-C12-N13 -71°; hydrogen bond N8-H···N13 1.99 Å | 0.00
2: C1-C2-C3-C4 92°; C6-C7-N8-C9 -177°; C7-N8-C9-O10 1°; N8-C9-C11-C12 38°; C9-C11-C12-N13 -71°; hydrogen bond N8-H···N13 1.98 Å | 0.01
3: C1-C2-C3-C4 -88°; C6-C7-N8-C9 179°; C7-N8-C9-O10 0°; N8-C9-C11-C12 38°; C9-C11-C12-N13 -70°; hydrogen bond N8-H···N13 1.98 Å | 0.02
4: C1-C2-C3-C4 76°; C6-C7-N8-C9 2°; C7-N8-C9-O10 0°; N8-C9-C11-C12 37°; C9-C11-C12-N13 -71°; hydrogen bond N8-H···N13 1.98 Å | 0.24
5: C1-C2-C3-C4 -3°; C6-C7-N8-C9 -177°; C7-N8-C9-O10 1°; N8-C9-C11-C12 38°; C9-C11-C12-N13 -72°; hydrogen bond N8-H···N13 1.99 Å | 0.89

### COC(=O)COC(=O)c1nc(OC(F)(F)F)c(C#N)s1

1: C1-O2-C3-O4 -1°; O2-C3-C5-O6 -180°; C3-C5-O6-C7 73°; C5-O6-C7-O8 5°; O6-C7-C9-N10 -3° | 0.00
2: C1-O2-C3-O4 -1°; O2-C3-C5-O6 -179°; C3-C5-O6-C7 73°; C5-O6-C7-O8 9°; O6-C7-C9-N10 -173° | 0.74
3: C1-O2-C3-O4 -1°; O2-C3-C5-O6 -177°; C3-C5-O6-C7 73°; C5-O6-C7-O8 7°; O6-C7-C9-N10 -175° | 0.75
4: C1-O2-C3-O4 2°; O2-C3-C5-O6 8°; C3-C5-O6-C7 72°; C5-O6-C7-O8 2°; O6-C7-C9-N10 -1° | 0.84
5: C1-O2-C3-O4 -3°; O2-C3-C5-O6 -10°; C3-C5-O6-C7 -71°; C5-O6-C7-O8 -3°; O6-C7-C9-N10 179° | 1.62

### NS(=O)(=O)[C@@H]1CCC[C@](O)(COC(F)F)N1

1: H17-N1-S2-O3 144°; N1-S2-C5-C6 -169°; C8-C9-O10-H26 167°; C8-C9-C11-O12 -67°; C9-C11-O12-C13 -178°; S2 on C5 equatorial; O10 on C9 axial; C11 on C9 equatorial | 0.00
2: H17-N1-S2-O3 2°; N1-S2-C5-C6 -71°; C8-C9-O10-H26 -167°; C8-C9-C11-O12 175°; C9-C11-O12-C13 171°; S2 on C5 equatorial; O10 on C9 axial; C11 on C9 equatorial | 0.43
3: H17-N1-S2-O3 -11°; N1-S2-C5-C6 55°; C8-C9-O10-H26 -73°; C8-C9-C11-O12 66°; C9-C11-O12-C13 -175°; S2 on C5 equatorial; O10 on C9 axial; C11 on C9 equatorial | 0.61
4: H17-N1-S2-O3 -2°; N1-S2-C5-C6 175°; C8-C9-O10-H26 -168°; C8-C9-C11-O12 173°; C9-C11-O12-C13 105°; S2 on C5 equatorial; O10 on C9 axial; C11 on C9 equatorial | 1.45
5: H17-N1-S2-O3 2°; N1-S2-C5-C6 -72°; C8-C9-O10-H26 175°; C8-C9-C11-O12 -176°; C9-C11-O12-C13 -91°; S2 on C5 equatorial; O10 on C9 axial; C11 on C9 equatorial | 1.65